Acidities, computed (gas phase, 298.15 K, from a machine-learned potential, ±0.02 eV):

CSc1cncc(C(=O)O)c1:

ion formed: atom, deprotonation enthalpy (eV)
CSc1cncc(C(=O)[O-])c1: O, 14.468

CSc1cncc(C(C)=O)c1:

[CH2-]C(=O)c1cncc(SC)c1: C, 15.430

CSc1cncc(CN)c1:

CSc1cncc(C[NH-])c1: N, 16.669